## Enthalpies of isomers, calculated (isolated molecules, 298.15 K)

### C14H22ClN3O3S (±0.9 kcal/mol)

isomer: enthalpy above the lowest of these (kcal/mol)
C=C[C@H](O)CN(c1ncc([C@@](Cl)(CN)C(=O)O)s1)C(C)(C)C: 8.0
CSC(=O)N1CCCC[C@H]2[C@H](OC(=O)[C@@H]3CCN3)[C@H](Cl)N[C@H]21: 0.0

### C6H10BFO3 (±0.2 kcal/mol)

C=C(CO/C=C\CF)B(O)O: 1.4
C=C(CO/C=C/CF)B(O)O: 0.0

### C7H10N4O4S2 (±0.3 kcal/mol)

NS(=O)(=O)[C@H]1CSC[C@@H]1C(=O)Nc1conn1: 0.1
NS(=O)(=O)[C@H]1CSC[C@H]1C(=O)Nc1conn1: 0.0